Bond dissociation enthalpies of CS(=O)(=O)C=CCl, calculated (gas phase, 298.15 K, ±0.4 kcal/mol)

{"bond": "C-H", "radicals_formed": "CS(=O)(=O)[C]=CCl + hydrogen atom ([H])", "bond_dissociation_enthalpy_kcal_per_mol": 113.7}
{"bond": "C-H", "radicals_formed": "CS(=O)(=O)C=[C]Cl + hydrogen atom ([H])", "bond_dissociation_enthalpy_kcal_per_mol": 109.5}
{"bond": "C-H", "radicals_formed": "[CH2]S(=O)(=O)C=CCl + hydrogen atom ([H])", "bond_dissociation_enthalpy_kcal_per_mol": 104.2}
{"bond": "C-Cl", "radicals_formed": "[CH]=CS(C)(=O)=O + chlorine atom ([Cl])", "bond_dissociation_enthalpy_kcal_per_mol": 93.8}
{"bond": "C-S", "radicals_formed": "C[S](=O)=O + [CH]=CCl", "bond_dissociation_enthalpy_kcal_per_mol": 80.3}
{"bond": "C-S", "radicals_formed": "methyl radical ([CH3]) + O=[S](=O)C=CCl", "bond_dissociation_enthalpy_kcal_per_mol": 72.7}